Computed electron affinities of radicals (gas phase, 298.15 K, from a machine-learned potential, ±0.5 kcal/mol)

radical	anion	electron affinity (kcal/mol)
CP(C)C[C](CO)S(C)(=O)=O	CP(C)C[C-](CO)S(C)(=O)=O	51.3
CP(C)CC(C[O])S(C)(=O)=O	CP(C)CC(C[O-])S(C)(=O)=O	67.2
[CH2]S(=O)(=O)C(CO)CP(C)C	[CH2-]S(=O)(=O)C(CO)CP(C)C	60.6
[NH]C(=O)CC(=O)CC(N)=O	[NH-]C(=O)CC(=O)CC(N)=O	88.7
NC(=O)[CH]C(=O)CC(N)=O	NC(=O)[CH-]C(=O)CC(N)=O	77.5